Calculated electron affinities of radicals (isolated molecules, 298.15 K, machine-learned potential, ±0.02 eV):

radical: anion | electron affinity (eV)
C=CC([O])CCF: C=CC([O-])CCF | 2.392
CC([NH])(C#N)CF: CC([NH-])(C#N)CF | 2.058
[CH2]C(=O)C1CCCCS1: [CH2-]C(=O)C1CCCCS1 | 2.048
O=C1[CH]C([N+](=O)[O-])CO1: O=C1[CH-]C([N+](=O)[O-])CO1 | 2.838
COCCC([O])CO: COCCC([O-])CO | 2.484
COCCC(O)C[O]: COCCC(O)C[O-] | 2.402
COCN=CCC[O]: COCN=CCC[O-] | 2.216
CC1CCC[C](C#N)C1: CC1CCC[C-](C#N)C1 | 1.275
N[N]C1CCOC1O: N[N-]C1CCOC1O | 0.891